Proton affinities (computed, isolated molecules, 298.15 K, from a machine-learned potential, ±2 kJ/mol):

CC(c1ccccc1)c1cnsn1

ion formed	atom	proton affinity (kJ/mol)
CC(c1ccccc1)c1cns[nH+]1	N	874.8
CC(c1ccccc1)c1c[nH+]sn1	N	858.8

O=[N+]([O-])c1nc2ccc(S)cc2[nH]1

ion formed	atom	proton affinity (kJ/mol)
O=[N+]([O-])c1[nH]c2cc(S)ccc2[nH+]1	N	887.5
O=[N+]([O-])c1nc2ccc([SH2+])cc2[nH]1	S	769.2